## Geometry and vibrations, calculated (gas phase, Å, at the energy minimum)

### C(=N\c1cccnc1)/c1cccc2nnccc12, C14H10N4

28
C14H10N4
N -0.62 -4.23 1.73
N -1.28 3.80 -2.08
H -0.44 0.27 -3.46
H 0.88 1.67 0.26
C -1.08 -3.49 0.70
C 1.62 -1.95 3.31
H -0.97 2.18 -5.01
H 2.07 1.16 2.06
N 0.25 -3.71 2.55
H -1.80 -4.01 0.07
C -0.96 2.31 -3.94
H -1.50 4.40 -4.03
C 2.10 -0.68 3.20
H 1.92 -2.62 4.10
C -0.66 1.26 -3.09
C 0.24 -1.61 1.30
C -0.65 1.50 -1.72
C 0.41 0.69 0.15
C -1.26 3.56 -3.40
C 1.67 0.15 2.14
C 0.68 -2.43 2.36
C -0.98 2.78 -1.27
H 2.82 -0.29 3.91
H -1.10 -1.65 -0.40
N -0.37 0.44 -0.84
C -0.70 -2.20 0.43
H -1.04 2.98 -0.21
C 0.76 -0.28 1.19

Harmonic vibrations (cm^-1): 30, 48, 60, 108, 154, 169, 182, 248, 285, 320, 386, 414, 417, 469, 483, 502, 523, 558, 576, 598, 627, 672, 678, 723, 752, 776, 823, 830, 847, 863, 876, 927, 936, 941, 965, 998, 1001, 1005, 1014, 1038, 1043, 1059, 1082, 1098, 1128, 1147, 1185, 1212, 1215, 1240, 1263, 1275, 1293, 1327, 1358, 1400, 1431, 1441, 1450, 1477, 1512, 1530, 1582, 1613, 1624, 1632, 1648, 1679, 3028, 3162, 3176, 3181, 3196, 3202, 3205, 3212, 3218, 3245
Zero-point energy: 559.8 kJ/mol
Entropy at 298.15 K (vibrations below 60 cm^-1 counted as 60): 484.2 J/(mol K)
Rotational constants (GHz): 1.047, 0.206, 0.178

### NC(=O)c1nc(F)n[nH]1, C3H3FN4O

12
C3H3FN4O
H 1.73 -1.29 0.76
N 1.57 -1.19 -1.30
C 0.15 -0.11 0.01
H -1.98 1.49 1.96
H -1.83 1.38 0.22
N 1.22 -0.91 -0.02
N -0.24 0.17 -1.22
N -1.50 1.15 1.14
C -0.44 0.34 1.29
C 0.65 -0.51 -1.95
F 0.63 -0.50 -3.26
O 0.04 -0.02 2.35

Harmonic vibrations (cm^-1): 88, 156, 160, 308, 371, 378, 423, 570, 578, 629, 662, 686, 746, 762, 800, 1036, 1058, 1105, 1190, 1256, 1362, 1431, 1510, 1581, 1586, 1631, 1774, 3597, 3658, 3741
Zero-point energy: 208.3 kJ/mol
Entropy at 298.15 K (vibrations below 60 cm^-1 counted as 60): 358.1 J/(mol K)
Rotational constants (GHz): 4.468, 1.099, 0.882

### COC[P@@](C)c1nc(SC)n(CN)n1, C7H15N4OPS

29
C7H15N4OPS
C 1.70 1.55 2.10
N 2.32 0.91 3.22
P 0.30 -2.18 -1.22
N 0.82 0.71 1.31
H 1.11 2.40 2.45
H -1.09 -2.37 -3.17
N 1.33 -0.15 0.39
H -3.01 -0.44 2.36
H 2.69 -1.95 -1.36
C -0.51 0.51 1.42
H -0.57 1.57 -3.38
H 0.13 0.94 -1.88
H -3.79 1.09 2.86
C -0.66 0.80 -2.61
O -0.56 -0.44 -3.27
H 1.63 0.58 3.88
H -1.86 -1.36 -1.94
C -0.93 -1.55 -2.47
H -3.36 0.81 1.15
C 1.88 -1.81 -2.06
H 2.47 1.92 1.42
H 2.00 -2.51 -2.89
H -1.62 0.90 -2.11
C 0.26 -0.82 -0.02
H 1.91 -0.79 -2.45
S -1.49 1.41 2.54
C -3.07 0.63 2.18
N -0.91 -0.45 0.60
H 2.87 0.12 2.92

Harmonic vibrations (cm^-1): 29, 37, 43, 54, 68, 103, 110, 136, 150, 157, 171, 199, 206, 228, 238, 293, 307, 358, 373, 391, 453, 476, 503, 547, 668, 686, 725, 733, 739, 741, 846, 874, 903, 915, 917, 963, 989, 1003, 1008, 1093, 1140, 1145, 1183, 1207, 1224, 1291, 1304, 1310, 1326, 1341, 1360, 1390, 1408, 1415, 1454, 1462, 1465, 1466, 1468, 1479, 1482, 1485, 1498, 1500, 1519, 1673, 3005, 3008, 3048, 3066, 3075, 3087, 3092, 3134, 3137, 3149, 3150, 3167, 3174, 3516, 3605
Zero-point energy: 615.1 kJ/mol
Entropy at 298.15 K (vibrations below 60 cm^-1 counted as 60): 562.1 J/(mol K)
Rotational constants (GHz): 0.776, 0.358, 0.290